Vibrations of COCC=C=CP(C)C, C7H13OP, calculated (gas phase, harmonic):

Harmonic vibrations (cm^-1): 36, 41, 66, 104, 130, 195, 197, 206, 221, 259, 272, 321, 380, 481, 490, 550, 675, 713, 718, 740, 828, 878, 891, 920, 940, 965, 970, 1070, 1121, 1152, 1186, 1216, 1240, 1310, 1314, 1329, 1375, 1422, 1463, 1464, 1474, 1477, 1478, 1496, 1499, 1519, 2000, 2999, 3007, 3027, 3030, 3064, 3095, 3118, 3119, 3126, 3133, 3136, 3143, 3150
Zero-point energy: 115.7 kcal/mol
Entropy at 298.15 K (vibrations below 60 cm^-1 counted as 60): 457.0 J/(mol K)
Rotational constants (GHz): 2.969, 0.537, 0.514